Reaction energies (computed, gas phase, 298.15 K, ±2 kJ/mol):

| reaction | type | heat of reaction (kJ/mol) |
| --- | --- | --- |
| NC1C=CCOO1 + [H][H] (hydrogen) -> NC1CCCOO1 | hydrogenation of the C=C bond | -126.6 |
| NC1C=CCOO1 + BrBr (bromine) -> NC1OOCC(Br)C1Br | addition of bromine to the C=C bond | -120.6 |
| NC1C=CCOO1 + Cl (hydrogen chloride) -> NC1OOCCC1Cl | addition of hydrogen chloride to the C=C bond | -67.6 |
| NC1C=CCOO1 + ClCl (chlorine) -> NC1(Cl)C=CCOO1 + Cl (hydrogen chloride) | chlorination of a saturated carbon | -128.0 |
| CCN(C=O)CC=O + CN (methylamine) -> CCN(C=O)CC=NC + O (water) | imine formation with methylamine | -23.7 |
| CCN(C=O)CC=O + ClCl (chlorine) -> CCN(C=O)C(Cl)C=O + Cl (hydrogen chloride) | chlorination of a saturated carbon | -116.0 |
| CCN(C=O)CC=O + NO (hydroxylamine) -> CCN(C=O)CC=NO + O (water) | oxime formation | -56.0 |
| CCN(C=O)CC=O + O (water) -> CCNCC=O + O=CO (formic acid) | hydrolysis of the C(=O)-N bond | 32.1 |